Reaction energies (computed, gas phase, 298.15 K, from a machine-learned potential, ±2 kJ/mol):

reaction: ΔH (kJ/mol)
- OCCC1COO1 + chlorine (ClCl) → OC(Cl)CC1COO1 + hydrogen chloride (Cl): -144.1
- OCCC1COO1 → C=CC1COO1 + water (O): 41.3
- OCCC1COO1 → O=CCC1COO1 + hydrogen ([H][H]): 74.8
- OCCC1COO1 + methane (C) → CCC1COO1 + methanol (CO): 25.8
- OCCC1COO1 + methane (C) → CC1COO1 + ethanol (CCO): 13.1
- OCCC1COO1 + chlorine (ClCl) → OCCC1(Cl)COO1 + hydrogen chloride (Cl): -141.4
- C#CC1COOC1 + chlorine (ClCl) → C#CC1(Cl)COOC1 + hydrogen chloride (Cl): -109.3
- C#CC1COOC1 + hydrogen ([H][H]) → C=CC1COOC1: -173.6
- C#CC1COOC1 + methane (C) → acetylene (C#C) + CC1COOC1: 22.8
- C#CC1COOC1 + chlorine (ClCl) → C#CC1COOC1Cl + hydrogen chloride (Cl): -126.0
- C1CC(C2COOC2)C1 + chlorine (ClCl) → ClC1CC(C2COOC2)C1 + hydrogen chloride (Cl): -133.3
- C1CC(C2COOC2)C1 + chlorine (ClCl) → ClC1CCC1C1COOC1 + hydrogen chloride (Cl): -135.1
- C1CC(C2COOC2)C1 + hydrogen ([H][H]) → CCCCC1COOC1: -132.2
- C1CC(C2COOC2)C1 + hydrogen ([H][H]) → CCC(C)C1COOC1: -143.9